# Computed conformers (isolated molecules, atoms numbered as in the SMILES, hydrogens last, ±0.1 kcal/mol)

## CC(F)(F)n1nnnc1/C(O)=C(/[N+](=O)[O-])S(=O)(=O)CC(F)F

conformer: shape | ΔE (kcal/mol)
1: C1-C2-N5-N6 45°; N8-C9-C10-O11 -97°; C9-C10-O11-H26 180°; C10-C12-N13-O14 -15°; C10-C12-S16-O17 3°; hydrogen bond O11-H···O14 1.66 Å | 0.00
2: C1-C2-N5-N6 50°; N8-C9-C10-O11 103°; C9-C10-O11-H26 179°; C10-C12-N13-O14 22°; C10-C12-S16-O17 -142°; hydrogen bond O11-H···O14 1.70 Å | 0.60
3: C1-C2-N5-N6 54°; N8-C9-C10-O11 -104°; C9-C10-O11-H26 -180°; C10-C12-N13-O14 -17°; C10-C12-S16-O17 21°; hydrogen bond O11-H···O14 1.65 Å | 1.06
4: C1-C2-N5-N6 -52°; N8-C9-C10-O11 -97°; C9-C10-O11-H26 179°; C10-C12-N13-O14 -18°; C10-C12-S16-O17 4°; hydrogen bond O11-H···O14 1.70 Å | 1.55
5: C1-C2-N5-N6 50°; N8-C9-C10-O11 105°; C9-C10-O11-H26 179°; C10-C12-N13-O14 22°; C10-C12-S16-O17 -147°; hydrogen bond O11-H···O14 1.70 Å | 1.67

## CC(F)(F)n1nnnc1/C(O)=C(\[N+](=O)[O-])S(=O)(=O)CC(F)F

1: C1-C2-N5-N6 30°; N8-C9-C10-O11 111°; C9-C10-O11-H26 -177°; C10-C12-N13-O14 -37°; C10-C12-S16-O17 7°; hydrogen bond O11-H···O17 1.70 Å | 0.00
2: C1-C2-N5-N6 -31°; N8-C9-C10-O11 -108°; C9-C10-O11-H26 -180°; C10-C12-N13-O14 -150°; C10-C12-S16-O17 -136°; hydrogen bond O11-H···O18 1.69 Å | 1.07
3: C1-C2-N5-N6 45°; N8-C9-C10-O11 100°; C9-C10-O11-H26 -180°; C10-C12-N13-O14 148°; C10-C12-S16-O17 7°; hydrogen bond O11-H···O17 1.71 Å | 1.37
4: C1-C2-N5-N6 39°; N8-C9-C10-O11 103°; C9-C10-O11-H26 -179°; C10-C12-N13-O14 -29°; C10-C12-S16-O17 129°; hydrogen bond O11-H···O18 1.69 Å | 1.72
5: C1-C2-N5-N6 53°; N8-C9-C10-O11 96°; C9-C10-O11-H26 177°; C10-C12-N13-O14 -26°; C10-C12-S16-O17 15°; hydrogen bond O11-H···O17 1.69 Å | 2.16

## C(=C/[C@@H]1C[C@@H]1c1cccs1)/c1cccs1

1: C1-C2-C3-C4 166°; C4-C5-C6-C7 25°; C2-C1-C11-C12 177° | 0.00
2: C1-C2-C3-C4 159°; C4-C5-C6-C7 -173°; C2-C1-C11-C12 179° | 0.32
3: C1-C2-C3-C4 164°; C4-C5-C6-C7 -158°; C2-C1-C11-C12 177° | 0.33
4: C1-C2-C3-C4 -172°; C4-C5-C6-C7 29°; C2-C1-C11-C12 -29° | 0.94
5: C1-C2-C3-C4 -176°; C4-C5-C6-C7 30°; C2-C1-C11-C12 -27° | 0.95

## C(=C/[C@@H]1C[C@H]1c1cccs1)/c1cccs1

1: C1-C2-C3-C4 172°; C4-C5-C6-C7 -161°; C2-C1-C11-C12 172° | 0.00
2: C1-C2-C3-C4 126°; C4-C5-C6-C7 -153°; C2-C1-C11-C12 24° | 0.97
3: C1-C2-C3-C4 131°; C4-C5-C6-C7 31°; C2-C1-C11-C12 19° | 1.33
4: C1-C2-C3-C4 -133°; C4-C5-C6-C7 113°; C2-C1-C11-C12 35° | 1.39
5: C1-C2-C3-C4 -64°; C4-C5-C6-C7 -18°; C2-C1-C11-C12 -15° | 2.62

## C(=C\[C@@H]1C[C@@H]1c1cccs1)/c1cccs1

1: C1-C2-C3-C4 -148°; C4-C5-C6-C7 -130°; C2-C1-C11-C12 -179° | 0.00
2: C1-C2-C3-C4 -148°; C4-C5-C6-C7 34°; C2-C1-C11-C12 7° | 0.63
3: C1-C2-C3-C4 -14°; C4-C5-C6-C7 26°; C2-C1-C11-C12 176° | 0.66
4: C1-C2-C3-C4 -16°; C4-C5-C6-C7 29°; C2-C1-C11-C12 171° | 0.68
5: C1-C2-C3-C4 -4°; C4-C5-C6-C7 24°; C2-C1-C11-C12 -16° | 1.68

## O=C(F)CC(=O)S

1: O1-C2-C4-C5 -110°; C2-C4-C5-O6 14°; C4-C5-S7-H10 -176° | 0.00
2: O1-C2-C4-C5 37°; C2-C4-C5-O6 135°; C4-C5-S7-H10 12° | 1.15
3: O1-C2-C4-C5 -107°; C2-C4-C5-O6 7°; C4-C5-S7-H10 1° | 1.17